Conformers, computed (isolated molecules, atoms numbered as in the SMILES, hydrogens last, ±0.1 kcal/mol):

NC/C(=N/O)C(=O)O

conformer	shape	energy above the lowest (kcal/mol)
1	H9-N1-C2-C3 -168°; N1-C2-C3-N4 -131°; C3-N4-O5-H13 5°; C2-C3-C6-O7 165°; C3-C6-O8-H14 -10°; hydrogen bond O5-H···O7 1.69 Å; hydrogen bond O8-H···N1 1.75 Å	0.00
2	H9-N1-C2-C3 78°; N1-C2-C3-N4 120°; C3-N4-O5-H13 176°; C2-C3-C6-O7 -11°; C3-C6-O8-H14 5°; hydrogen bond O8-H···O5 1.74 Å	4.67
3	H9-N1-C2-C3 76°; N1-C2-C3-N4 -113°; C3-N4-O5-H13 -179°; C2-C3-C6-O7 137°; C3-C6-O8-H14 2°; hydrogen bond O8-H···N1 1.83 Å	5.16
4	H9-N1-C2-C3 57°; N1-C2-C3-N4 -1°; C3-N4-O5-H13 179°; C2-C3-C6-O7 -2°; C3-C6-O8-H14 1°; hydrogen bond O8-H···O5 1.73 Å	5.22
5	H9-N1-C2-C3 57°; N1-C2-C3-N4 0°; C3-N4-O5-H13 -179°; C2-C3-C6-O7 -69°; C3-C6-O8-H14 -180°	6.57

O=C(O)c1ncccc1[N+](=O)[O-]

conformer	shape	energy above the lowest (kcal/mol)
1	O1-C2-O3-H13 -180°; O1-C2-C4-N5 180°; C8-C9-N10-O11 -87°; hydrogen bond O3-H···N5 1.99 Å	0.00
2	O1-C2-O3-H13 2°; O1-C2-C4-N5 100°; C8-C9-N10-O11 161°	1.05

CO[C@H]1CC[C@@H](C(N)=O)C1

conformer	shape	energy above the lowest (kcal/mol)
1	C1-O2-C3-C4 74°; C5-C6-C7-N8 73°; C6-C7-N8-H20 -176°; hydrogen bond N8-H···O2 2.03 Å	0.00
2	C1-O2-C3-C4 70°; C5-C6-C7-N8 97°; C6-C7-N8-H20 -174°; hydrogen bond N8-H···O2 1.99 Å	0.94
3	C1-O2-C3-C4 69°; C5-C6-C7-N8 -167°; C6-C7-N8-H20 -169°	3.12
4	C1-O2-C3-C4 174°; C5-C6-C7-N8 -146°; C6-C7-N8-H20 3°	3.40

CC#C[C@H](C=O)CC(C)=O

conformer	shape	energy above the lowest (kcal/mol)
1	C3-C4-C5-O6 -125°; C3-C4-C7-C8 -171°; C4-C7-C8-C9 -153°	0.00
2	C3-C4-C5-O6 -179°; C3-C4-C7-C8 66°; C4-C7-C8-C9 -168°	1.25
3	C3-C4-C5-O6 -137°; C3-C4-C7-C8 -75°; C4-C7-C8-C9 162°	1.30

NC(=O)NCc1nnc(Cl)c(C(=O)OC(N)=O)n1

conformer	shape	energy above the lowest (kcal/mol)
1	H19-N1-C2-O3 165°; N1-C2-N4-C5 23°; C2-N4-C5-C6 56°; N4-C5-C6-N7 -131°; C9-C11-C12-O13 -51°; hydrogen bond N16-H···O3 2.00 Å	0.00
2	H19-N1-C2-O3 -155°; N1-C2-N4-C5 -173°; C2-N4-C5-C6 85°; N4-C5-C6-N7 136°; C9-C11-C12-O13 -43°; hydrogen bond N16-H···O3 2.19 Å	2.44
3	H19-N1-C2-O3 -138°; N1-C2-N4-C5 -8°; C2-N4-C5-C6 -87°; N4-C5-C6-N7 -125°; C9-C11-C12-O13 -46°	2.62
4	H19-N1-C2-O3 153°; N1-C2-N4-C5 -10°; C2-N4-C5-C6 88°; N4-C5-C6-N7 -93°; C9-C11-C12-O13 -60°; hydrogen bond N1-H···N7 2.20 Å	4.04
5	H19-N1-C2-O3 -12°; N1-C2-N4-C5 13°; C2-N4-C5-C6 -92°; N4-C5-C6-N7 85°; C9-C11-C12-O13 -56°; hydrogen bond N1-H···N7 2.17 Å	4.24

N#Cc1ccc(COCOC[SiH3])cc1

conformer	shape	energy above the lowest (kcal/mol)
1	C5-C6-C7-O8 -50°; C6-C7-O8-C9 -69°; C7-O8-C9-O10 -64°; O8-C9-O10-C11 -67°; C9-O10-C11-Si12 176°	0.00
2	C5-C6-C7-O8 119°; C6-C7-O8-C9 -66°; C7-O8-C9-O10 -62°; O8-C9-O10-C11 -67°; C9-O10-C11-Si12 173°	0.01
3	C5-C6-C7-O8 5°; C6-C7-O8-C9 179°; C7-O8-C9-O10 -70°; O8-C9-O10-C11 -71°; C9-O10-C11-Si12 58°	0.15
4	C5-C6-C7-O8 -20°; C6-C7-O8-C9 172°; C7-O8-C9-O10 63°; O8-C9-O10-C11 66°; C9-O10-C11-Si12 -177°	0.15
5	C5-C6-C7-O8 -61°; C6-C7-O8-C9 -90°; C7-O8-C9-O10 60°; O8-C9-O10-C11 68°; C9-O10-C11-Si12 94°	1.45